**Reaction thermochemistry (computed, gas phase, 298.15 K, ±0.6 kcal/mol)**

reaction: type; reaction enthalpy (kcal/mol)
- OCCc1ccoc1 + ClCl (chlorine) = OCCc1coc(Cl)c1 + Cl (hydrogen chloride): chlorination of the aromatic ring; -27.1
- OCCc1ccoc1 + ClCl (chlorine) = OCC(Cl)c1ccoc1 + Cl (hydrogen chloride): chlorination of a saturated carbon; -30.6
- OCCc1ccoc1 + C (methane) = CCc1ccoc1 + CO (methanol): exchange of groups with methane; 6.4
- OCCc1ccoc1 + O[N+](=O)[O-] (nitric acid) = O=[N+]([O-])c1cc(CCO)co1 + O (water): nitration of the aromatic ring with nitric acid; -25.6
- OCCc1ccoc1 + C (methane) = CCO (ethanol) + Cc1ccoc1: exchange of groups with methane; 3.0
- OCCc1ccoc1 = C=Cc1ccoc1 + O (water): loss of water; 6.3
- OCCc1ccoc1 = O=CCc1ccoc1 + [H][H] (hydrogen): loss of hydrogen from the alcohol; 18.0
- OCCc1ccoc1 + ClCl (chlorine) = OCCc1cocc1Cl + Cl (hydrogen chloride): chlorination of the aromatic ring; -27.4
- OCCc1ccsc1F + ClCl (chlorine) = OCCc1c(Cl)csc1F + Cl (hydrogen chloride): chlorination of the aromatic ring; -28.0
- OCCc1ccsc1F + ClCl (chlorine) = OC(Cl)Cc1ccsc1F + Cl (hydrogen chloride): chlorination of a saturated carbon; -34.2
- OCCc1ccsc1F = O=CCc1ccsc1F + [H][H] (hydrogen): loss of hydrogen from the alcohol; 18.3
- OCCc1ccsc1F + O[N+](=O)[O-] (nitric acid) = O=[N+]([O-])c1cc(CCO)c(F)s1 + O (water): nitration of the aromatic ring with nitric acid; -26.6
- OCCc1ccsc1F + O[N+](=O)[O-] (nitric acid) = O=[N+]([O-])c1csc(F)c1CCO + O (water): nitration of the aromatic ring with nitric acid; -27.9
- OCCc1ccsc1F + C (methane) = CCc1ccsc1F + CO (methanol): exchange of groups with methane; 6.4
- OCCc1ccsc1F + ClCl (chlorine) = OCC(Cl)c1ccsc1F + Cl (hydrogen chloride): chlorination of a saturated carbon; -29.8
- OCCc1cnccn1 + ClCl (chlorine) = OCC(Cl)c1cnccn1 + Cl (hydrogen chloride): chlorination of a saturated carbon; -28.2
- OCCc1cnccn1 + ClCl (chlorine) = OCCc1nccnc1Cl + Cl (hydrogen chloride): chlorination of the aromatic ring; -30.3
- OCCc1cnccn1 = O=CCc1cnccn1 + [H][H] (hydrogen): loss of hydrogen from the alcohol; 20.0
- OCCc1cnccn1 = C=Cc1cnccn1 + O (water): loss of water; 8.7
- OCCc1cnccn1 + C (methane) = CCc1cnccn1 + CO (methanol): exchange of groups with methane; 7.6
- OCCc1cnccn1 + O[N+](=O)[O-] (nitric acid) = O=[N+]([O-])c1cncc(CCO)n1 + O (water): nitration of the aromatic ring with nitric acid; -26.6
- OCCc1cnccn1 + ClCl (chlorine) = OCCc1cncc(Cl)n1 + Cl (hydrogen chloride): chlorination of the aromatic ring; -29.8
- OCCc1cnncn1 + O[N+](=O)[O-] (nitric acid) = O=[N+]([O-])c1nncnc1CCO + O (water): nitration of the aromatic ring with nitric acid; -22.1
- OCCc1cnncn1 + ClCl (chlorine) = OCCc1cnnc(Cl)n1 + Cl (hydrogen chloride): chlorination of the aromatic ring; -28.5
- OCCc1cnncn1 + O[N+](=O)[O-] (nitric acid) = O=[N+]([O-])c1nncc(CCO)n1 + O (water): nitration of the aromatic ring with nitric acid; -22.4
- OCCc1cnncn1 = C=Cc1cnncn1 + O (water): loss of water; 8.6
- OCCc1cnncn1 + ClCl (chlorine) = OCC(Cl)c1cnncn1 + Cl (hydrogen chloride): chlorination of a saturated carbon; -27.4
- OCCc1cnncn1 + C (methane) = CCO (ethanol) + Cc1cnncn1: exchange of groups with methane; 4.1
- OCCc1cnncn1 + ClCl (chlorine) = OC(Cl)Cc1cnncn1 + Cl (hydrogen chloride): chlorination of a saturated carbon; -34.2
- OCCc1cnncn1 + ClCl (chlorine) = OCCc1ncnnc1Cl + Cl (hydrogen chloride): chlorination of the aromatic ring; -29.0
- OCCc1cnno1 + ClCl (chlorine) = OCC(Cl)c1cnno1 + Cl (hydrogen chloride): chlorination of a saturated carbon; -27.2
- OCCc1cnno1 = O=CCc1cnno1 + [H][H] (hydrogen): loss of hydrogen from the alcohol; 19.1
- OCCc1cnno1 + C (methane) = CCc1cnno1 + CO (methanol): exchange of groups with methane; 5.5
- OCCc1cnno1 + ClCl (chlorine) = OCCc1onnc1Cl + Cl (hydrogen chloride): chlorination of the aromatic ring; -24.3
- OCCc1cnno1 = C=Cc1cnno1 + O (water): loss of water; 7.3
- OCCc1cnno1 + O[N+](=O)[O-] (nitric acid) = O=[N+]([O-])c1nnoc1CCO + O (water): nitration of the aromatic ring with nitric acid; -22.9
- OCCc1cnno1 + ClCl (chlorine) = OC(Cl)Cc1cnno1 + Cl (hydrogen chloride): chlorination of a saturated carbon; -33.3
- OCCc1cnno1 + C (methane) = CCO (ethanol) + Cc1cnno1: exchange of groups with methane; 2.2
- OCCc1cnoc1 + ClCl (chlorine) = OCCc1cnoc1Cl + Cl (hydrogen chloride): chlorination of the aromatic ring; -26.9
- OCCc1cnoc1 + ClCl (chlorine) = OCCc1conc1Cl + Cl (hydrogen chloride): chlorination of the aromatic ring; -27.2
- OCCc1cnoc1 = C=Cc1cnoc1 + O (water): loss of water; 6.9
- OCCc1cnoc1 + C (methane) = CCc1cnoc1 + CO (methanol): exchange of groups with methane; 6.4
- OCCc1cnoc1 + ClCl (chlorine) = OC(Cl)Cc1cnoc1 + Cl (hydrogen chloride): chlorination of a saturated carbon; -33.9
- OCCc1cnoc1 + O[N+](=O)[O-] (nitric acid) = O=[N+]([O-])c1nocc1CCO + O (water): nitration of the aromatic ring with nitric acid; -22.3
- OCCc1cnoc1 = O=CCc1cnoc1 + [H][H] (hydrogen): loss of hydrogen from the alcohol; 18.7
- OCCc1cnoc1 + O[N+](=O)[O-] (nitric acid) = O=[N+]([O-])c1oncc1CCO + O (water): nitration of the aromatic ring with nitric acid; -22.4
- OCCc1cnon1 + ClCl (chlorine) = OC(Cl)Cc1cnon1 + Cl (hydrogen chloride): chlorination of a saturated carbon; -33.6
- OCCc1cnon1 = O=CCc1cnon1 + [H][H] (hydrogen): loss of hydrogen from the alcohol; 19.2
- OCCc1cnon1 + O[N+](=O)[O-] (nitric acid) = O=[N+]([O-])c1nonc1CCO + O (water): nitration of the aromatic ring with nitric acid; -19.2
- OCCc1cnon1 = C=Cc1cnon1 + O (water): loss of water; 8.2
- OCCc1cnon1 + C (methane) = CCc1cnon1 + CO (methanol): exchange of groups with methane; 6.5
- OCCc1cnon1 + ClCl (chlorine) = OCCc1nonc1Cl + Cl (hydrogen chloride): chlorination of the aromatic ring; -25.5
- OCCc1cnon1 + ClCl (chlorine) = OCC(Cl)c1cnon1 + Cl (hydrogen chloride): chlorination of a saturated carbon; -27.7
- OCCc1conn1 + O[N+](=O)[O-] (nitric acid) = O=[N+]([O-])c1onnc1CCO + O (water): nitration of the aromatic ring with nitric acid; -18.6
- OCCc1conn1 + C (methane) = CCc1conn1 + CO (methanol): exchange of groups with methane; 6.4
- OCCc1conn1 + ClCl (chlorine) = OCCc1nnoc1Cl + Cl (hydrogen chloride): chlorination of the aromatic ring; -24.8
- OCCc1conn1 + ClCl (chlorine) = OC(Cl)Cc1conn1 + Cl (hydrogen chloride): chlorination of a saturated carbon; -34.1
- OCCc1conn1 + C (methane) = CCO (ethanol) + Cc1conn1: exchange of groups with methane; 3.2
- OCCc1conn1 + ClCl (chlorine) = OCC(Cl)c1conn1 + Cl (hydrogen chloride): chlorination of a saturated carbon; -28.6
- OCCc1conn1 = O=CCc1conn1 + [H][H] (hydrogen): loss of hydrogen from the alcohol; 18.2
- OCCc1conn1 = C=Cc1conn1 + O (water): loss of water; 7.7